Conformers (calculated, isolated molecules, atoms numbered as in the SMILES, hydrogens last, machine-learned potential, ±0.1 kcal/mol):

CC[C@H]1C[C@@H](O)CCS1

conformer,shape,relative energy (kcal/mol)
1,C1-C2-C3-C4 174°; C4-C5-O6-H19 -55°; C2 on C3 equatorial; O6 on C5 equatorial,0.00
2,C1-C2-C3-C4 174°; C4-C5-O6-H19 179°; C2 on C3 equatorial; O6 on C5 equatorial,0.03
3,C1-C2-C3-C4 65°; C4-C5-O6-H19 -55°; C2 on C3 equatorial; O6 on C5 equatorial,0.34
4,C1-C2-C3-C4 -59°; C4-C5-O6-H19 -56°; C2 on C3 equatorial; O6 on C5 equatorial,0.77
5,C1-C2-C3-C4 59°; C4-C5-O6-H19 52°,3.96

CC[C@H]1C[C@H](OC(F)(F)F)[C@H]([Si](C)(C)CC[Si](C)(C)C)N1C

conformer,shape,relative energy (kcal/mol)
1,C1-C2-C3-C4 68°; C4-C5-O6-C7 100°; C5-O6-C7-F8 63°; C5-C11-Si12-C13 56°; C11-Si12-C15-C16 -65°,0.00
2,C1-C2-C3-C4 67°; C4-C5-O6-C7 98°; C5-O6-C7-F8 -178°; C5-C11-Si12-C13 173°; C11-Si12-C15-C16 -74°,0.02
3,C1-C2-C3-C4 69°; C4-C5-O6-C7 99°; C5-O6-C7-F8 -179°; C5-C11-Si12-C13 174°; C11-Si12-C15-C16 -172°,0.23
4,C1-C2-C3-C4 -62°; C4-C5-O6-C7 97°; C5-O6-C7-F8 64°; C5-C11-Si12-C13 -68°; C11-Si12-C15-C16 -173°,1.39

CC[C@H]1C[C@@H](OC(F)(F)F)[C@H]([Si](C)(C)CC[Si](C)(C)C)N1C

conformer,shape,relative energy (kcal/mol)
1,C1-C2-C3-C4 62°; C4-C5-O6-C7 -98°; C5-O6-C7-F8 -64°; C5-C11-Si12-C13 -173°; C11-Si12-C15-C16 -178°,0.00
2,C1-C2-C3-C4 61°; C4-C5-O6-C7 -84°; C5-O6-C7-F8 -62°; C5-C11-Si12-C13 55°; C11-Si12-C15-C16 -51°,1.28
3,C1-C2-C3-C4 67°; C4-C5-O6-C7 -156°; C5-O6-C7-F8 -61°; C5-C11-Si12-C13 173°; C11-Si12-C15-C16 174°,1.37
4,C1-C2-C3-C4 75°; C4-C5-O6-C7 -95°; C5-O6-C7-F8 176°; C5-C11-Si12-C13 68°; C11-Si12-C15-C16 -178°,1.73
5,C1-C2-C3-C4 65°; C4-C5-O6-C7 -88°; C5-O6-C7-F8 60°; C5-C11-Si12-C13 163°; C11-Si12-C15-C16 47°,2.49

CC[C@H]1C[C@H](OC)CCC[C@H]1Cc1ccccc1

conformer,shape,relative energy (kcal/mol)
1,C1-C2-C3-C4 176°; C4-C5-O6-C7 67°; C10-C11-C12-C13 -54°; C11-C12-C13-C14 -68°,0.00
2,C1-C2-C3-C4 177°; C4-C5-O6-C7 155°; C10-C11-C12-C13 -54°; C11-C12-C13-C14 -70°,0.71
3,C1-C2-C3-C4 171°; C4-C5-O6-C7 171°; C10-C11-C12-C13 -69°; C11-C12-C13-C14 -71°,0.76
4,C1-C2-C3-C4 73°; C4-C5-O6-C7 171°; C10-C11-C12-C13 -68°; C11-C12-C13-C14 -72°,0.81
5,C1-C2-C3-C4 177°; C4-C5-O6-C7 67°; C10-C11-C12-C13 -57°; C11-C12-C13-C14 -72°,1.52